## Computed geometry (isolated molecules, Å, at the energy minimum)

16
C6H4F3NO2
O 1.5583 0.5429 -1.2075
F 3.5932 0.4457 0.7830
C 1.4819 -0.1203 -0.0344
H -3.6930 -0.0809 0.7608
H 0.0691 1.3719 -2.4093
C -1.9908 0.4190 -0.4004
C 2.7791 -0.5859 0.5583
N 0.2979 -0.2766 0.4379
C 0.2648 0.8349 -1.5015
F 3.4065 -1.4183 -0.2731
O -2.6242 0.9753 -1.2733
H -2.2145 0.2425 1.7121
C -0.5160 0.3420 -0.5082
C -2.6173 -0.2108 0.8070
F 2.5655 -1.2125 1.7017
H -2.3606 -1.2688 0.8469

Structure: CC(=O)c1coc(C(F)(F)F)n1